**Calculated binding of pairs of molecules (isolated molecules, best geometry found, against the relaxed molecules far apart, from a machine-learned potential, ±0.004 eV)**

pair	binding energy (eV)
CN(C)C (trimethylamine) with Oc1ccccc1 (phenol)	0.480
BrCSSCBr with CNC(C)=O (N-methylacetamide)	0.307
N#CCCCl with CBr (bromomethane)	0.213
C[C@@H](C=O)CF with Fc1ccccc1 (fluorobenzene)	0.175
ClC(Cl)Cl (chloroform) with c1ccc2ccccc2c1 (naphthalene)	0.267
CC(=O)CCN with COC (dimethyl ether)	0.238
N#CCO[SiH3] with CCl (chloromethane)	0.162
NCCCCN with CC (ethane)	0.092